Acidities, calculated (isolated molecules, 298.15 K, from a machine-learned potential, ±0.02 eV)

CC#CCP(=O)(O)O

ion formed: atom, deprotonation enthalpy (eV)
- CC#CCP(=O)([O-])O: O, 14.265

CC(=O)CCP(=O)(O)O

- CC(=O)CCP(=O)([O-])O: O, 14.344

CC(=O)NCP(=O)(O)O

- CC(=O)NCP(=O)([O-])O: O, 14.093

CC(=O)OCP(=O)(O)O

- CC(=O)OCP(=O)([O-])O: O, 14.201

CC(C)CP(=O)(O)O

- CC(C)CP(=O)([O-])O: O, 14.395

CCCP(=O)(O)O

- CCCP(=O)([O-])O: O, 14.431

CN(C)CP(=O)(O)O

- CN(C)CP(=O)([O-])O: O, 14.359

COC(=O)CP(=O)(O)O

- COC(=O)CP(=O)([O-])O: O, 14.205
- COC(=O)[CH-]P(=O)(O)O: C, 14.696

COCP(=O)(O)O

- COCP(=O)([O-])O: O, 14.220

COc1ccc(CP(=O)(O)O)cc1

- COc1ccc(CP(=O)([O-])O)cc1: O, 14.277

CP(C)CP(=O)(O)O

- CP(C)CP(=O)([O-])O: O, 14.269

Cc1ccc(CP(=O)(O)O)cc1

- Cc1ccc(CP(=O)([O-])O)cc1: O, 14.272